Calculated reaction enthalpies from bond strengths (isolated molecules, 298.15 K, bond dissociation enthalpies in kcal/mol, ±0.5 kcal/mol)

NCNC(=O)NCC(N)=O + methane (C) -> CNC(=O)NCN + acetamide (CC(N)=O): ΔH 6.6 kcal/mol
  broken: N-C in NCNC(=O)NCC(N)=O 89.7, C-H in methane (C) 104.7
  formed: N-C in CNC(=O)NCN 89.3, C-H in acetamide (CC(N)=O) 98.5